Computed geometry and vibrations (gas phase, Å, at the energy minimum):

N#Cc1ccc2cnccc2c1, C10H6N2:

Harmonic vibrations (cm^-1): 87, 133, 176, 218, 347, 380, 391, 428, 479, 522, 568, 571, 631, 669, 686, 788, 799, 815, 845, 905, 918, 950, 974, 986, 996, 1056, 1151, 1167, 1187, 1242, 1281, 1296, 1363, 1386, 1419, 1436, 1502, 1530, 1615, 1626, 1677, 2282, 3153, 3188, 3190, 3200, 3204, 3216
Zero-point energy: 83.8 kcal/mol
Entropy at 298.15 K (vibrations below 60 cm^-1 counted as 60): 383.6 J/(mol K)
Rotational constants (GHz): 2.814, 0.607, 0.499

18
N#Cc1ccc2cnccc2c1 C10H6N2
H 0.89 1.59 2.67
C 1.66 -1.37 -0.79
C 0.87 -0.45 -0.05
C 0.00 -1.73 -2.31
H -1.85 -0.71 -2.09
C -0.77 1.34 1.31
H -2.26 0.93 -0.16
N -2.27 3.02 2.60
H -0.29 -2.26 -3.20
H 2.35 -0.00 1.45
C -0.86 -0.87 -1.69
C 0.54 1.09 1.78
N 1.27 -1.99 -1.87
C -0.44 -0.19 -0.52
H 2.67 -1.58 -0.44
C -1.60 2.27 2.02
C -1.26 0.72 0.18
C 1.34 0.20 1.11

N#Cc1ccc2cnnc(Br)c2c1S(=O)(=O)c1ccc(F)c(O)n1, C14H6BrFN4O3S:

Harmonic vibrations (cm^-1): 22, 34, 42, 60, 69, 112, 128, 137, 150, 164, 172, 205, 231, 242, 278, 283, 300, 307, 319, 346, 393, 407, 412, 430, 445, 477, 500, 521, 526, 550, 551, 578, 583, 603, 621, 664, 674, 696, 704, 755, 769, 788, 804, 841, 850, 896, 925, 936, 951, 968, 993, 1010, 1042, 1106, 1134, 1176, 1198, 1204, 1234, 1235, 1275, 1286, 1333, 1338, 1371, 1372, 1380, 1394, 1406, 1462, 1499, 1530, 1552, 1604, 1640, 1642, 1660, 2278, 3177, 3198, 3216, 3218, 3230, 3779
Zero-point energy: 116.6 kcal/mol
Entropy at 298.15 K (vibrations below 60 cm^-1 counted as 60): 610.2 J/(mol K)
Rotational constants (GHz): 0.291, 0.173, 0.133

30
N#Cc1ccc2cnnc(Br)c2c1S(=O)(=O)c1ccc(F)c(O)n1 C14H6BrFN4O3S
Br -1.55 -0.28 -2.39
C -0.57 1.33 -2.25
C -1.36 -3.92 0.76
H 3.31 2.07 1.27
C 2.40 2.70 -0.56
C 1.31 2.51 -1.43
C -2.55 -3.27 0.54
N 0.24 3.10 -3.51
H -3.46 -1.30 0.38
S -1.28 0.51 0.97
C -0.19 -3.18 1.00
O 0.96 -3.84 1.21
H 1.62 -3.18 1.43
C 0.28 1.59 -1.12
C -2.56 -1.88 0.56
O -1.11 0.80 2.35
C 2.46 1.98 0.61
C -1.36 -1.25 0.80
O -2.36 1.11 0.24
F -1.29 -5.25 0.75
C 1.37 1.17 1.00
C 1.19 3.25 -2.64
H -3.44 -3.85 0.36
C 0.25 1.02 0.18
H 3.18 3.39 -0.83
N -0.19 -1.87 1.01
C 1.53 0.51 2.26
N -0.60 2.03 -3.34
N 1.85 -0.03 3.24
H 1.91 4.03 -2.85

N#Cc1ccc2cnsc2c1C(=O)N[C@@H]1NC[C@]1(O)C=O, C13H10N4O3S:

Harmonic vibrations (cm^-1): 16, 32, 38, 65, 79, 101, 139, 154, 158, 183, 216, 222, 253, 268, 289, 321, 356, 375, 414, 435, 438, 460, 484, 512, 535, 540, 554, 558, 571, 624, 633, 675, 695, 714, 731, 770, 806, 832, 835, 843, 883, 898, 898, 941, 969, 980, 1011, 1017, 1036, 1091, 1137, 1144, 1157, 1162, 1193, 1222, 1233, 1247, 1272, 1295, 1337, 1363, 1364, 1373, 1375, 1387, 1406, 1447, 1488, 1502, 1523, 1582, 1600, 1623, 1710, 1766, 2270, 2997, 3050, 3095, 3113, 3194, 3197, 3215, 3544, 3611, 3706
Zero-point energy: 139.5 kcal/mol
Entropy at 298.15 K (vibrations below 60 cm^-1 counted as 60): 573.4 J/(mol K)
Rotational constants (GHz): 0.568, 0.173, 0.146

31
N#Cc1ccc2cnsc2c1C(=O)N[C@@H]1NC[C@]1(O)C=O C13H10N4O3S
H -1.51 -0.43 -3.13
H -2.65 0.35 0.47
C 1.71 -0.94 -1.36
N 1.34 -1.26 -2.41
C 3.55 -0.73 0.20
S 1.13 1.01 3.54
H 4.54 0.55 4.17
H -4.78 -0.21 -1.17
C 2.17 -0.56 -0.05
O -0.74 0.76 1.73
H -3.35 -1.89 -0.16
H -2.90 2.46 -2.17
O -1.68 1.55 -3.52
C 1.30 -0.04 0.91
C 1.87 0.32 2.14
C -3.88 -0.53 -1.70
H -0.37 -0.80 -0.98
C -2.85 0.63 -1.68
O -3.32 1.91 -1.49
C 3.55 0.58 3.73
N 2.55 1.05 4.42
C 3.25 0.14 2.40
H 5.14 -0.52 1.60
C -0.18 0.19 0.81
N -0.84 -0.24 -0.29
H 4.16 -1.13 -0.59
C -1.93 0.56 -2.87
C 4.09 -0.39 1.41
C -2.26 -0.10 -0.44
N -2.94 -1.33 -0.89
H -4.15 -0.97 -2.66

N#Cc1ccc2nc3cccc(OC(F)(F)F)c3nc2c1CO, C15H8F3N3O2:

Harmonic vibrations (cm^-1): 36, 39, 47, 58, 94, 105, 116, 124, 155, 172, 230, 238, 270, 307, 321, 333, 357, 392, 434, 446, 455, 497, 502, 518, 520, 545, 556, 579, 585, 613, 630, 635, 636, 662, 700, 730, 755, 772, 790, 811, 839, 853, 867, 912, 934, 936, 993, 998, 1026, 1057, 1062, 1087, 1112, 1144, 1191, 1195, 1206, 1225, 1247, 1260, 1278, 1308, 1312, 1345, 1356, 1384, 1413, 1437, 1447, 1466, 1487, 1503, 1519, 1572, 1576, 1606, 1650, 1675, 2278, 3027, 3124, 3202, 3204, 3217, 3221, 3223, 3788
Zero-point energy: 132.3 kcal/mol
Entropy at 298.15 K (vibrations below 60 cm^-1 counted as 60): 575.5 J/(mol K)
Rotational constants (GHz): 0.438, 0.192, 0.139

31
N#Cc1ccc2nc3cccc(OC(F)(F)F)c3nc2c1CO C15H8F3N3O2
C -1.87 0.08 1.01
C -0.99 1.66 -3.31
F 1.28 -3.04 3.25
C -2.79 -0.21 2.06
C 0.41 1.41 -3.12
H 2.70 1.22 -0.87
C -0.04 0.59 -0.91
C -2.33 -0.73 3.24
C -0.47 -0.18 1.19
H -1.30 2.08 -4.26
N 1.99 2.02 -5.08
C 1.80 -2.14 2.42
C -0.94 -0.98 3.44
H 2.94 0.86 -2.58
F 3.10 -2.09 2.61
H -3.83 -0.01 1.89
H -2.94 1.57 -2.46
C -1.89 1.39 -2.33
O 1.31 -0.90 2.65
H 2.18 -0.96 -0.60
C 0.90 0.88 -1.95
H -0.59 -1.38 4.38
C -0.05 -0.72 2.44
O 2.60 -0.77 -1.44
C -1.44 0.85 -1.10
H -3.02 -0.95 4.04
C 2.36 0.60 -1.70
N 0.42 0.08 0.24
F 1.55 -2.56 1.18
C 1.30 1.74 -4.19
N -2.33 0.59 -0.14

N#Cc1ccc2nn[nH]c2c1SCCOc1ncsn1, C11H8N6OS2:

Harmonic vibrations (cm^-1): 31, 48, 62, 68, 80, 95, 132, 159, 169, 216, 219, 242, 261, 297, 321, 376, 430, 435, 447, 487, 506, 525, 570, 599, 632, 640, 646, 671, 690, 709, 756, 767, 773, 790, 819, 839, 855, 870, 886, 925, 948, 976, 999, 1003, 1017, 1056, 1078, 1126, 1157, 1210, 1229, 1260, 1268, 1280, 1298, 1318, 1330, 1341, 1380, 1393, 1438, 1456, 1459, 1475, 1506, 1531, 1555, 1615, 1654, 2276, 3068, 3075, 3124, 3144, 3207, 3223, 3235, 3476
Zero-point energy: 120.4 kcal/mol
Entropy at 298.15 K (vibrations below 60 cm^-1 counted as 60): 551.1 J/(mol K)
Rotational constants (GHz): 0.495, 0.236, 0.177

28
N#Cc1ccc2nn[nH]c2c1SCCOc1ncsn1 C11H8N6OS2
H 2.04 -2.98 2.69
N 3.17 1.00 -0.94
N -1.22 -2.26 3.44
O -0.72 0.14 -1.66
H -2.93 0.35 0.26
C -1.21 1.35 -1.90
N 1.92 1.10 -0.45
C -0.33 -1.85 2.82
N -2.55 1.58 -1.99
H -3.68 3.31 -2.39
S -0.87 0.74 1.26
S -1.24 3.69 -2.38
N 3.78 0.01 -0.38
C 0.76 -1.38 2.02
C 2.91 -0.59 0.49
C -2.06 -0.30 0.38
C -2.71 2.85 -2.26
N -0.36 2.34 -2.06
H 1.26 1.73 -0.88
H -2.42 -1.04 -1.61
C 0.59 -0.25 1.23
H 4.00 -2.25 1.33
C 1.69 0.11 0.45
H -2.34 -1.15 0.99
H -0.94 -1.67 -0.86
C 3.06 -1.71 1.31
C 1.98 -2.11 2.05
C -1.57 -0.79 -0.98

N#Cc1cccc(C#C/C(=N/O)c2onnc2OC(F)(F)F)n1, C12H4F3N5O3:

Harmonic vibrations (cm^-1): 7, 16, 24, 38, 52, 59, 93, 107, 133, 141, 161, 176, 187, 226, 302, 306, 339, 360, 374, 386, 415, 446, 467, 477, 490, 498, 529, 553, 591, 595, 620, 623, 642, 662, 675, 700, 727, 729, 743, 751, 817, 826, 916, 933, 934, 995, 1002, 1014, 1040, 1105, 1109, 1175, 1216, 1228, 1240, 1250, 1255, 1278, 1318, 1324, 1407, 1416, 1439, 1444, 1486, 1613, 1622, 1633, 1665, 2290, 2296, 3204, 3218, 3225, 3824
Zero-point energy: 98.9 kcal/mol
Entropy at 298.15 K (vibrations below 60 cm^-1 counted as 60): 609.5 J/(mol K)
Rotational constants (GHz): 0.498, 0.109, 0.102

27
N#Cc1cccc(C#C/C(=N/O)c2onnc2OC(F)(F)F)n1 C12H4F3N5O3
C 3.62 3.02 0.28
F 4.56 2.10 0.45
C -3.18 -3.69 1.50
C -1.75 -5.06 0.06
N -1.48 -6.11 -0.32
N -1.44 -2.72 0.14
C -2.13 -3.77 0.59
C -2.83 -1.33 1.54
C -3.52 -2.44 1.99
N -0.23 2.89 -0.51
H -3.06 -0.33 1.88
C 1.49 1.45 -1.49
H 0.08 4.68 -0.83
O 0.55 3.88 -1.06
C -0.48 0.60 -0.26
H -4.33 -2.33 2.70
C -1.79 -1.52 0.61
N 2.79 0.29 -2.86
O 1.50 0.36 -2.27
F 4.09 4.19 0.66
N 3.47 1.26 -2.44
F 2.59 2.69 1.06
C -1.06 -0.39 0.13
C 0.25 1.72 -0.75
C 2.72 2.02 -1.59
H -3.69 -4.59 1.82
O 3.25 3.13 -1.02